Computed isomers (isolated molecules, 298.15 K, machine-learned potential, ±0.3 kcal/mol):

C12H16N6O5S:

isomer                                              relative enthalpy (kcal/mol)
N#C[C@@]1(N(CCOCN)C(=O)c2nnon2)C[C@H](C(=O)O)CCS1   0.0
N#C[C@@]1(N(CCOCN)C(=O)c2nnon2)C[C@@H](C(=O)O)CCS1  0.0

C16H26F3NO2:

isomer                                                             relative enthalpy (kcal/mol)
OCC[C@@H]1C[C@@H]2NCC[C@@]2(O)[C@H](C[C@H]2C[C@H](C(F)(F)F)C2)C1   0.0
OCC[C@@H]1C[C@@H]2NCC[C@@]2(O)[C@H](C[C@H]2C[C@@H](C(F)(F)F)C2)C1  0.2
OCC[C@@H]1C[C@@H](C[C@H]2C[C@@H](C(F)(F)F)C2)[C@]2(O)CCN[C@@H]2C1  2.9
OCC[C@@H]1C[C@@H](C[C@H]2C[C@H](C(F)(F)F)C2)[C@@]2(O)CCN[C@@H]2C1  3.1

C19H34N4O:

isomer                                                                    relative enthalpy (kcal/mol)
N[C@@H]1C[C@@H]2CCC[C@H](NC(=O)[C@H]3CC[C@@H]4CCCCC[C@H]43)[C@@]2(N)N1    0.0
N[C@@H]1C[C@@H]2CCC[C@@H](NC(=O)[C@H]3CC[C@@H]4CCCCC[C@@H]43)[C@]2(N)N1   1.5
N[C@@H]1C[C@@H]2CCC[C@H](NC(=O)[C@@H]3CC[C@@H]4CCCCC[C@@H]43)[C@]2(N)N1   3.6
N[C@@H]1C[C@@H]2CCC[C@@H](NC(=O)[C@@H]3CC[C@@H]4CCCCC[C@@H]43)[C@]2(N)N1  4.2

C6H11N3O:

isomer                  relative enthalpy (kcal/mol)
CC(C)c1nc(NN)co1        0.0
CN(CCO)c1cn[nH]c1       2.3
C[C@@H](CNO)c1cc[nH]n1  18.9

C9H14N4O2S3:

isomer                                  relative enthalpy (kcal/mol)
CCN(c1nnns1)[C@@]1(S)CCSC[C@H]1C(=O)O   0.0
CCN(c1nnns1)[C@@]1(S)CCSC[C@@H]1C(=O)O  0.2

C13H19N:

isomer                 relative enthalpy (kcal/mol)
CC(C)C/N=C/CCc1ccccc1  0.0
CC(C)C/N=C\CCc1ccccc1  3.4